# Torsional energies, calculated (gas phase, the rest relaxed at each angle, atoms numbered as in the SMILES, hydrogens last, machine-learned potential, ±0.1 kcal/mol)

## CCc1ccc(OC)cc1

C5-C6-O7-C8 angle (degrees),relative energy (kcal/mol)
0,0.0
15,0.3
30,1.0
45,2.0
60,2.6
75,2.8
90,2.9
105,2.8
120,2.6
135,2.1
150,1.1
165,0.3
180,0.0
195,0.3
210,1.1
225,2.1
240,2.6
255,2.8
270,2.9
285,2.8
300,2.6
315,2.0
330,1.0
345,0.3

## C=C[C@@H]1C=COC1

C1-C2-C3-C4 angle (degrees),relative energy (kcal/mol)
0,0.6
15,0.6
30,1.0
45,1.7
60,2.1
75,1.9
90,1.6
105,1.4
120,1.5
135,1.8
150,2.1
165,2.4
180,2.4
195,1.8
210,0.9
225,0.2
240,0.0
255,0.4
270,1.2
285,2.3
300,2.9
315,2.7
330,1.9
345,1.1

## O=C1CC[C@@H](c2ccco2)N1

C4-C5-C6-C7 angle (degrees),relative energy (kcal/mol)
0,0.4
15,0.5
30,0.7
45,0.9
60,0.8
75,0.5
90,0.2
105,0.2
120,0.6
135,1.3
150,2.1
165,2.7
180,2.4
195,1.4
210,0.5
225,0.0
240,0.0
255,0.4
270,1.1
285,2.1
300,2.5
315,1.8
330,1.0
345,0.5